## Bonds broken and formed, computed (gas phase, 298.15 K, bond dissociation enthalpies in kJ/mol, machine-learned potential, ±1.9 kJ/mol)

CCc1cc(N)on1 + ammonia, N -> Nc1cc(N)on1 + ethane, CC: ΔH 19.4 kJ/mol
  broken: C-C in CCc1cc(N)on1 450.9, N-H in ammonia, N 448.6
  formed: C-N in Nc1cc(N)on1 457.3, C-H in ethane, CC 422.8

CCC(O)CCl + hydrogen chloride, Cl -> OC(Cl)CCl + ethane, CC: ΔH 27.7 kJ/mol
  broken: C-C in CCC(O)CCl 358.6, Cl-H in hydrogen chloride, Cl 431.1
  formed: C-Cl in OC(Cl)CCl 339.2, C-H in ethane, CC 422.8